Heats of reaction, calculated (isolated molecules, 298.15 K, from a machine-learned potential, ±3 kJ/mol)

reaction	heat of reaction (kJ/mol)	Gibbs energy of reaction (kJ/mol)
O=C(CC1CC1)OO[N+](=O)[O-] + methane, C -> ethylcyclopropane, CCC1CC1 + O=COO[N+](=O)[O-]	46.7	37.7
O=C(CC1CC1)OO[N+](=O)[O-] + chlorine, ClCl -> O=C(CC1(Cl)CC1)OO[N+](=O)[O-] + hydrogen chloride, Cl	-118.1	-114.4
O=C(CC1CC1)OO[N+](=O)[O-] + methane, C -> peroxyacetyl nitrate, CC(=O)OO[N+](=O)[O-] + methylcyclopropane, CC1CC1	10.7	-0.8
O=C(CC1CC1)OO[N+](=O)[O-] + hydrogen, [H][H] -> CC(C)CC(=O)OO[N+](=O)[O-]	-162.2	-128.4
O=C(CC1CC1)OO[N+](=O)[O-] + chlorine, ClCl -> O=C(OO[N+](=O)[O-])C(Cl)C1CC1 + hydrogen chloride, Cl	-105.8	-103.1
O=C(CC1CC1)OO[N+](=O)[O-] + hydrogen, [H][H] -> CCCCC(=O)OO[N+](=O)[O-]	-154.9	-122.0
N=C(Cc1ccc(Cl)cc1)C(F)F + nitric acid, O[N+](=O)[O-] -> N=C(Cc1ccc(Cl)c([N+](=O)[O-])c1)C(F)F + water, O	-93.4	-87.0
N=C(Cc1ccc(Cl)cc1)C(F)F + hydrogen, [H][H] -> NC(Cc1ccc(Cl)cc1)C(F)F	-104.9	-67.1
N=C(Cc1ccc(Cl)cc1)C(F)F + chlorine, ClCl -> N=C(Cc1ccc(Cl)cc1Cl)C(F)F + hydrogen chloride, Cl	-120.1	-116.4
N=C(Cc1ccc(Cl)cc1)C(F)F + chlorine, ClCl -> N=C(Cc1ccc(Cl)c(Cl)c1)C(F)F + hydrogen chloride, Cl	-112.5	-109.4
N=C(Cc1ccc(Cl)cc1)C(F)F + chlorine, ClCl -> N=C(Cc1ccc(Cl)cc1)C(F)(F)Cl + hydrogen chloride, Cl	-112.9	-107.2
N=C(Cc1ccc(Cl)cc1)C(F)F + nitric acid, O[N+](=O)[O-] -> N=C(Cc1ccc(Cl)cc1[N+](=O)[O-])C(F)F + water, O	-109.6	-100.2
N=C(Cc1ccc(Cl)cc1)C(F)F + methane, C -> CC(F)F + N=CCc1ccc(Cl)cc1	12.8	2.1
N=C(Cc1ccc(Cl)cc1)C(F)F + methane, C -> CCc1ccc(Cl)cc1 + N=CC(F)F	43.2	32.3